# Geometry of N#Cc1ccc([C@H]2C(=O)NC(=O)[C@@H]2CO)cc1, C12H10N2O3, calculated (isolated molecules, Å, at the energy minimum)

Rotational constants (GHz): 1.034, 0.250, 0.224

27
N#Cc1ccc([C@H]2C(=O)NC(=O)[C@@H]2CO)cc1 C12H10N2O3
N 2.786 4.055 -3.449
C 2.340 3.261 -2.734
C 1.785 2.275 -1.851
C 1.885 0.921 -2.169
C 1.350 -0.026 -1.307
C 0.709 0.361 -0.131
C 0.077 -0.676 0.749
C 0.205 -0.408 2.244
O 1.154 0.021 2.843
N -0.994 -0.798 2.826
C -1.961 -1.189 1.922
O -3.021 -1.693 2.201
C -1.432 -0.874 0.533
C -1.804 -1.966 -0.454
O -1.310 -3.226 -0.037
C 0.620 1.719 0.179
C 1.153 2.674 -0.671
H 2.381 0.620 -3.080
H 1.436 -1.077 -1.548
H 0.564 -1.643 0.587
H -1.123 -0.847 3.824
H -1.890 0.070 0.222
H -1.351 -1.754 -1.421
H -2.887 -1.989 -0.579
H -1.912 -3.568 0.629
H 0.147 2.034 1.099
H 1.091 3.724 -0.426